Calculated vibrations of CO[C@]1(S(N)(=O)=O)Cc2cncnc2[C@H]([C@H](C)c2nncs2)C1, C13H17N5O3S2 (isolated molecules, harmonic):

Frequencies (harmonic, cm-1): 29, 44, 53, 73, 103, 106, 114, 128, 156, 181, 187, 202, 215, 229, 237, 253, 262, 270, 285, 315, 320, 346, 358, 379, 412, 415, 443, 468, 504, 510, 530, 554, 590, 599, 617, 635, 652, 662, 681, 692, 724, 763, 783, 817, 830, 870, 881, 903, 911, 916, 953, 964, 996, 1005, 1028, 1034, 1054, 1068, 1101, 1123, 1134, 1148, 1154, 1176, 1185, 1192, 1198, 1210, 1223, 1232, 1258, 1262, 1275, 1291, 1298, 1312, 1328, 1353, 1371, 1385, 1395, 1408, 1418, 1440, 1458, 1474, 1482, 1488, 1491, 1496, 1499, 1506, 1512, 1519, 1606, 1606, 1625, 3039, 3043, 3047, 3049, 3057, 3072, 3093, 3115, 3121, 3129, 3129, 3152, 3158, 3190, 3247, 3410, 3612
Zero-point energy: 817.1 kJ/mol
Entropy at 298.15 K (vibrations below 60 cm^-1 counted as 60): 622.0 J/(mol K)
Rotational constants (GHz): 0.293, 0.208, 0.145